Conformers of C=C[C@@H](CF)OC/C=C/C(=C)C (calculated, isolated molecules, atoms numbered as in the SMILES, hydrogens last, ±0.004 eV)

| conformer | shape | relative energy (eV) |
| --- | --- | --- |
| 1 | C1-C2-C3-C4 -122°; C2-C3-C4-F5 -170°; C2-C3-O6-C7 145°; C3-O6-C7-C8 -69°; O6-C7-C8-C9 121° | 0.000 |
| 2 | C1-C2-C3-C4 117°; C2-C3-C4-F5 -172°; C2-C3-O6-C7 74°; C3-O6-C7-C8 178°; O6-C7-C8-C9 -1° | 0.020 |
| 3 | C1-C2-C3-C4 120°; C2-C3-C4-F5 -62°; C2-C3-O6-C7 72°; C3-O6-C7-C8 179°; O6-C7-C8-C9 127° | 0.023 |
| 4 | C1-C2-C3-C4 109°; C2-C3-C4-F5 -177°; C2-C3-O6-C7 146°; C3-O6-C7-C8 -78°; O6-C7-C8-C9 -6° | 0.029 |
| 5 | C1-C2-C3-C4 114°; C2-C3-C4-F5 55°; C2-C3-O6-C7 98°; C3-O6-C7-C8 -62°; O6-C7-C8-C9 125° | 0.077 |